Calculated bond strengths of CSc1nc(NC(C)=O)[nH]c1C(F)F (isolated molecules, 298.15 K, some bonds left out, ±0.6 kcal/mol)

bond	radicals formed	bond dissociation enthalpy (kcal/mol)
C-S	[CH3] + CC(=O)Nc1nc([S])c(C(F)F)[nH]1	64.9
C-S	C[S] + CC(=O)Nc1n[c]c(C(F)F)[nH]1	92.6
C-N	CSc1n[c][nH]c1C(F)F + CC([NH])=O	120.9
C-N	CSc1nc([NH])[nH]c1C(F)F + C[C]=O	80.7
C-C	CSc1nc(N[C]=O)[nH]c1C(F)F + [CH3]	91.9
C-C	CSc1[c][nH]c(NC(C)=O)n1 + F[CH]F	115.7
C-F	CSc1nc(NC(C)=O)[nH]c1[CH]F + [F]	107.1
C-H	[CH2]Sc1nc(NC(C)=O)[nH]c1C(F)F + [H]	95.4
C-H	[CH2]C(=O)Nc1nc(SC)c(C(F)F)[nH]1 + [H]	97.8
N-H	CSC1=C(C(F)F)[N]C(NC(C)=O)=N1 + [H]	86.3
C-H	CSc1nc(NC(C)=O)[nH]c1[C](F)F + [H]	96.0